Bonds broken and formed (computed, isolated molecules, 298.15 K, bond dissociation enthalpies in kJ/mol, machine-learned potential, ±2 kJ/mol):

C=Cc1cccc(CCSC)c1 + chlorine (ClCl) → hydrogen chloride (Cl) + C=Cc1cc(Cl)cc(CCSC)c1: ΔH -123.9 kJ/mol
  broken: H-C in C=Cc1cccc(CCSC)c1 471.0, Cl-Cl in chlorine (ClCl) 242.0
  formed: H-Cl in hydrogen chloride (Cl) 431.1, C-Cl in C=Cc1cc(Cl)cc(CCSC)c1 405.8